Acidities of CC(=O)C=CC(O)C(C)=O, calculated (gas phase, 298.15 K, from a machine-learned potential, ±0.5 kcal/mol)

ion formed	atom	deprotonation enthalpy (kcal/mol)
CC(=O)C=C[C-](O)C(C)=O	C	328.5
[CH2-]C(=O)C=CC(O)C(C)=O	C	345.9
[CH2-]C(=O)C(O)C=CC(C)=O	C	348.1
CC(=O)C=CC([O-])C(C)=O	O	354.7